Computed reaction enthalpies from bond strengths (gas phase, 298.15 K, bond dissociation enthalpies in kJ/mol, ±2 kJ/mol)

COCN=CCC(=O)O + Cl (hydrogen chloride) → COCN=CCl + CC(=O)O (acetic acid); broken C-C in COCN=CCC(=O)O 365, Cl-H in Cl (hydrogen chloride) 431; formed C-Cl in COCN=CCl 365, C-H in CC(=O)O (acetic acid) 413; ΔH 796 - 778 = 18 kJ/mol

OCN1CCNCC1 + ClCl (chlorine) → Cl (hydrogen chloride) + OCN1CCN(Cl)CC1; broken H-N in OCN1CCNCC1 400, Cl-Cl in ClCl (chlorine) 242; formed H-Cl in Cl (hydrogen chloride) 431, N-Cl in OCN1CCN(Cl)CC1 249; ΔH 642 - 680 = -38 kJ/mol